**Calculated conformers (isolated molecules, atoms numbered as in the SMILES, hydrogens last, machine-learned potential, ±0.1 kcal/mol)**

COC(=O)[C@@H]1CCC=C[C@@H]1[Si](C)(C)C

| conformer | shape | ΔE (kcal/mol) |
| --- | --- | --- |
| 1 | C1-O2-C3-O4 0°; O2-C3-C5-C6 -164°; C9-C10-Si11-C12 167° | 0.00 |
| 2 | C1-O2-C3-O4 2°; O2-C3-C5-C6 21°; C9-C10-Si11-C12 166° | 1.43 |
| 3 | C1-O2-C3-O4 0°; O2-C3-C5-C6 -61°; C9-C10-Si11-C12 88° | 1.97 |
| 4 | C1-O2-C3-O4 0°; O2-C3-C5-C6 -45°; C9-C10-Si11-C12 126° | 2.20 |

COC(=O)[C@@H]1CCC=C[C@H]1[Si](C)(C)C

| conformer | shape | ΔE (kcal/mol) |
| --- | --- | --- |
| 1 | C1-O2-C3-O4 -1°; O2-C3-C5-C6 -90°; C9-C10-Si11-C12 55° | 0.00 |
| 2 | C1-O2-C3-O4 -1°; O2-C3-C5-C6 82°; C9-C10-Si11-C12 -58° | 0.92 |
| 3 | C1-O2-C3-O4 0°; O2-C3-C5-C6 175°; C9-C10-Si11-C12 62° | 1.43 |

COC(=O)[C@@H]1CCC=C[C@@H]1c1ccc(Cl)cc1

| conformer | shape | ΔE (kcal/mol) |
| --- | --- | --- |
| 1 | C1-O2-C3-O4 3°; O2-C3-C5-C6 -170°; C9-C10-C11-C12 141° | 0.00 |
| 2 | C1-O2-C3-O4 -3°; O2-C3-C5-C6 18°; C9-C10-C11-C12 146° | 0.06 |
| 3 | C1-O2-C3-O4 4°; O2-C3-C5-C6 -132°; C9-C10-C11-C12 -38° | 1.46 |

COC(=O)[C@@H]1CCC=C[C@H]1c1ccc(Cl)cc1

| conformer | shape | ΔE (kcal/mol) |
| --- | --- | --- |
| 1 | C1-O2-C3-O4 0°; O2-C3-C5-C6 -95°; C9-C10-C11-C12 -137° | 0.00 |
| 2 | C1-O2-C3-O4 -1°; O2-C3-C5-C6 78°; C9-C10-C11-C12 -133° | 1.24 |
| 3 | C1-O2-C3-O4 0°; O2-C3-C5-C6 -42°; C9-C10-C11-C12 28° | 1.51 |
| 4 | C1-O2-C3-O4 0°; O2-C3-C5-C6 169°; C9-C10-C11-C12 25° | 1.53 |

COC(=O)[C@@H]1CCC=C[C@@H]1c1ccccc1

| conformer | shape | ΔE (kcal/mol) |
| --- | --- | --- |
| 1 | C1-O2-C3-O4 3°; O2-C3-C5-C6 -170°; C9-C10-C11-C12 141° | 0.00 |
| 2 | C1-O2-C3-O4 -3°; O2-C3-C5-C6 20°; C9-C10-C11-C12 146° | 0.16 |
| 3 | C1-O2-C3-O4 5°; O2-C3-C5-C6 -133°; C9-C10-C11-C12 -38° | 1.52 |

CO[C@@H]1C=CCC[C@H]1B(O)O

| conformer | shape | ΔE (kcal/mol) |
| --- | --- | --- |
| 1 | C1-O2-C3-C4 -63°; C7-C8-B9-O10 149°; C8-B9-O10-H23 178°; C8-B9-O11-H24 3° | 0.00 |
| 2 | C1-O2-C3-C4 -158°; C7-C8-B9-O10 -27°; C8-B9-O10-H23 3°; C8-B9-O11-H24 177° | 0.07 |
| 3 | C1-O2-C3-C4 -161°; C7-C8-B9-O10 -31°; C8-B9-O10-H23 -177°; C8-B9-O11-H24 -5° | 0.59 |
| 4 | C1-O2-C3-C4 -156°; C7-C8-B9-O10 161°; C8-B9-O10-H23 178°; C8-B9-O11-H24 -177° | 2.67 |